Computed geometry (isolated molecules, Å, at the energy minimum):

32
C10H19NO2
H 0.837 1.613 -3.665
H 0.278 -2.704 -0.738
N -1.340 1.253 1.060
C 0.473 -1.634 -0.820
H 0.626 -2.064 -2.906
C -0.409 -0.927 0.218
H 0.184 2.892 -1.566
H 1.870 2.413 -1.692
C 0.103 -1.218 1.621
O 1.119 -0.131 -2.673
C 0.775 1.316 -0.210
C 0.857 2.030 -1.556
H 1.605 0.613 -0.145
C 0.306 -1.230 -2.281
H 0.915 2.048 0.584
H -0.353 -0.735 3.670
O 0.125 -2.633 1.778
C 0.500 1.139 -2.741
C -0.765 -0.552 2.673
H 1.528 -1.504 -0.569
H 0.127 1.400 2.523
H -2.306 0.954 0.989
H -0.743 -1.024 -2.523
C -0.564 0.593 0.003
H 0.431 -2.830 2.666
H -1.519 1.429 3.121
H -1.760 -1.003 2.637
C -0.859 0.945 2.402
H -1.164 0.720 -0.899
H -1.416 -1.360 0.161
H -0.584 1.015 -2.825
H 1.126 -0.825 1.704
SMILES: O[C@@H]1CCN[C@H]2CCCOCC[C@@H]12